## Geometry, calculated (gas phase, Å, at the energy minimum)

48
C18H24N4SSi
C -3.7141 0.6467 1.5950
C 0.8698 -0.6878 1.5217
Si -2.8782 0.2450 -0.0305
H -0.2867 -2.2231 3.5927
C -1.0240 0.2125 0.2577
H -3.1122 -2.2250 0.0939
H 2.5372 0.1025 3.3383
H -4.5197 -1.4933 -0.6752
H -1.1550 -1.2318 1.8620
C 1.2437 0.9533 -0.2806
H -4.7991 0.6634 1.4790
C 3.1729 -0.0618 0.8373
C 1.9205 -0.7239 3.6793
H 4.1833 2.1270 -1.5359
C 3.5052 1.5640 -0.9070
H 2.0986 -1.2021 -2.6936
H -0.5712 1.6559 -1.2285
C 0.5774 -2.5763 3.0123
C 0.7212 0.3721 -3.5009
C 2.1474 1.7061 -1.0904
H -3.4743 -0.0930 2.3607
C 1.7718 0.0787 0.7095
N 1.4266 -1.4986 2.5436
H 5.0928 0.5561 0.1470
H -2.7948 1.3313 -2.2567
H 1.1686 -3.2242 3.6577
H -4.3694 1.5494 -1.4902
N -0.0060 -1.5373 -2.8579
C -0.4793 -0.6331 1.2647
C -3.2934 1.5358 -1.3079
N -1.0734 -0.8298 -3.2700
C -0.1657 1.0044 -0.4678
S 1.6887 1.7802 -3.8393
H 3.5620 -0.7766 1.5467
C 4.0226 0.6720 0.0472
H 0.6681 2.9949 -2.0194
H 0.2170 -3.1594 2.1678
H 1.0921 -0.3139 4.2726
H -3.3993 1.6230 1.9656
C 1.1319 -0.8342 -2.9836
H 2.3432 3.4363 -2.3272
N -0.6369 0.3289 -3.6612
H -0.1427 -2.4629 -2.4927
H 2.5207 -1.3689 4.3198
H -3.0160 -1.6655 -1.5856
H -3.0028 2.5334 -0.9739
C -3.4317 -1.4464 -0.6015
C 1.6625 2.5958 -2.1947

Structure: CN(C)c1cc([Si](C)(C)C)cc2c(CSc3c[nH]nn3)cccc12

20
C6H12O2
H -0.4668 -1.8695 0.7830
H 1.2994 -2.4268 -0.8764
C -1.3708 0.6652 1.0245
H 1.3738 0.5736 -1.5130
C -0.5336 -1.2519 -1.3578
H -2.0407 0.6463 0.1594
H 2.2262 0.2144 0.5741
H 2.5252 -0.6420 -2.0713
H -0.7926 2.7162 0.7812
H -0.7621 -0.3419 -1.8949
H -2.1669 2.4683 1.8653
C 1.9000 -0.3417 -1.2325
C 0.9027 -1.4220 -0.9114
C -0.1549 -1.0984 0.0869
H -1.0966 -2.1231 -1.6555
H -1.7935 0.0052 1.7893
O 2.7789 -0.0980 -0.1479
C -1.2039 2.0679 1.5525
H -0.5306 2.0770 2.4072
O -0.0932 0.1816 0.6373

Structure: CCO[C@H]1C[C@H]1CO

26
C11H11FO2S
C 0.6585 -3.0398 1.2029
C 0.1179 2.8496 -0.8535
H 0.2122 3.8710 -0.4947
C -2.0663 0.0720 0.1878
C -0.7229 2.0539 0.1047
H -1.1755 -0.6255 2.6626
S -0.7363 2.3015 1.7166
H 2.4982 0.3833 -1.6587
H 0.7652 -3.4744 -0.8871
H -2.8270 -0.2781 -0.5048
H 0.4151 -2.4606 3.2430
C -0.5656 -1.8291 -0.4402
C 1.7277 1.1106 -1.8765
C 1.4807 2.2046 -0.9427
H 2.0785 2.2586 -0.0397
O 2.2050 2.4355 -2.1460
H -2.5322 0.5163 1.0643
O -1.3752 1.0994 -0.5580
F 1.5216 -4.0189 1.5140
C -0.7623 -1.2541 1.8867
H -0.8405 -1.6597 -1.4732
C 0.1284 -2.2693 2.2200
H 0.9198 0.7795 -2.5170
C -1.1174 -1.0271 0.5598
H -0.3382 2.8424 -1.8427
C 0.3308 -2.8416 -0.1279

Structure: Fc1ccc(COC(=S)C[C@H]2CO2)cc1

26
C12H11ClO2
H 1.3023 -1.9061 1.6859
H 0.0400 0.0110 2.8509
H 0.4696 0.5526 -3.7802
C -0.2002 0.0252 -3.1180
C 1.4501 0.1689 1.1873
C 0.7164 0.6935 2.3591
O 2.2320 0.8436 0.5494
H 1.2122 -0.1172 -1.5241
H 2.4466 1.9506 2.8897
H -3.3799 -1.1666 -3.0489
H 1.8538 -1.5682 0.0205
C 0.3353 2.1606 2.3162
C -1.4906 -0.2734 -3.5318
H -0.6121 2.4228 2.7594
C -0.2857 -1.4432 0.3812
C -0.6708 -1.0319 -0.9972
C 1.1636 -1.2770 0.8080
H -2.6386 -1.8298 -0.7594
O -1.1083 -1.8790 1.1615
C 1.4397 1.7231 3.2043
H 1.2639 1.6809 4.2674
C 0.2106 -0.3631 -1.8482
Cl -2.0052 0.2011 -5.1113
H 0.6059 2.6815 1.4106
C -2.3825 -0.9448 -2.7001
C -1.9681 -1.3151 -1.4323

Structure: O=C(CC(=O)C1CC1)c1ccc(Cl)cc1

26
C9H12F3NO
C -0.7183 -0.2680 -0.7613
C -0.4199 -2.7701 -0.4302
F -2.9095 -0.6186 0.0591
C 0.8035 3.5273 1.0014
C 1.3669 -1.2135 0.3331
H 1.3938 4.3499 0.6093
F -1.9545 1.2288 0.5945
C 0.8174 2.4008 0.0019
H 2.3022 -1.0297 0.8477
H 1.2843 0.2215 -1.2369
C 0.7375 -0.0156 -0.3217
H -1.8200 -1.8214 -1.7827
C -0.8175 -1.6569 -1.3933
H 1.3716 -3.2479 0.7947
H -0.1350 -1.6653 -2.2451
F -1.3347 -0.6073 1.5265
H -1.2140 -2.9534 0.2986
H -0.9784 0.4900 -1.5006
H -0.2976 -3.7025 -0.9829
H -0.2243 3.8689 1.1158
C -1.7236 -0.0708 0.3579
O 0.7512 2.5886 -1.2004
C 0.8535 -2.4426 0.2894
N 0.8992 1.1469 0.5293
H 0.7806 1.0318 1.5206
H 1.1859 3.2291 1.9753

Structure: CC(=O)N[C@H]1C=CCC[C@H]1C(F)(F)F